# Conformers, calculated (gas phase, atoms numbered as in the SMILES, hydrogens last, machine-learned potential, ±0.004 eV)

## O[C@H](Br)[C@H]1CSCC[C@H]1OC(F)(F)F

conformer	shape	relative energy (eV)
1	H15-O1-C2-Br3 80°; O1-C2-C4-C5 -57°; C8-C9-O10-C11 -66°; C9-O10-C11-F12 81°; C2 on C4 equatorial; O10 on C9 axial; hydrogen bond O1-H···O10 2.01 Å	0.000
2	H15-O1-C2-Br3 -64°; O1-C2-C4-C5 -176°; C8-C9-O10-C11 -71°; C9-O10-C11-F12 -42°; C2 on C4 equatorial; O10 on C9 axial	0.020
3	H15-O1-C2-Br3 -63°; O1-C2-C4-C5 -63°; C8-C9-O10-C11 -103°; C9-O10-C11-F12 -61°; C2 on C4 equatorial; O10 on C9 axial	0.102
4	H15-O1-C2-Br3 -53°; O1-C2-C4-C5 72°; C8-C9-O10-C11 -103°; C9-O10-C11-F12 -60°; C2 on C4 equatorial; O10 on C9 axial	0.120
5	H15-O1-C2-Br3 87°; O1-C2-C4-C5 -160°; C8-C9-O10-C11 -65°; C9-O10-C11-F12 -160°; C2 on C4 axial; O10 on C9 equatorial; hydrogen bond O1-H···O10 2.12 Å	0.148

## NC[C@H](O)Cc1ccc([N+](=O)[O-])cc1

conformer	shape	relative energy (eV)
1	H15-N1-C2-C3 -81°; N1-C2-C3-O4 -53°; C2-C3-O4-H20 39°; C2-C3-C5-C6 -174°; C3-C5-C6-C7 101°; hydrogen bond O4-H···N1 2.16 Å	0.000
2	H15-N1-C2-C3 162°; N1-C2-C3-O4 -53°; C2-C3-O4-H20 38°; C2-C3-C5-C6 -64°; C3-C5-C6-C7 -73°; hydrogen bond O4-H···N1 2.16 Å	0.007
3	H15-N1-C2-C3 -155°; N1-C2-C3-O4 40°; C2-C3-O4-H20 -26°; C2-C3-C5-C6 57°; C3-C5-C6-C7 -102°; hydrogen bond O4-H···N1 2.02 Å	0.019
4	H15-N1-C2-C3 -155°; N1-C2-C3-O4 54°; C2-C3-O4-H20 -39°; C2-C3-C5-C6 -63°; C3-C5-C6-C7 -70°; hydrogen bond O4-H···N1 2.19 Å	0.036
5	H15-N1-C2-C3 -157°; N1-C2-C3-O4 54°; C2-C3-O4-H20 -37°; C2-C3-C5-C6 -174°; C3-C5-C6-C7 -83°; hydrogen bond O4-H···N1 2.17 Å	0.048